# Conformers (computed, gas phase, atoms numbered as in the SMILES, hydrogens last, from a machine-learned potential, ±0.1 kcal/mol)

## C/C(=C\N)N(C)C

conformer	shape	energy above the lowest (kcal/mol)
1	C2-C3-N4-H12 163°; C1-C2-N5-C6 173°	0.00
2	C2-C3-N4-H12 -13°; C1-C2-N5-C6 -59°	0.05

## O=C(O)[C@@H]1O[C@@H]1c1ccncc1

conformer	shape	energy above the lowest (kcal/mol)
1	O1-C2-O3-H13 -2°; O1-C2-C4-O5 -178°; O5-C6-C7-C8 -176°	0.00
2	O1-C2-O3-H13 179°; O1-C2-C4-O5 -178°; O5-C6-C7-C8 34°; hydrogen bond O3-H···O5 2.07 Å	0.42
3	O1-C2-O3-H13 178°; O1-C2-C4-O5 -3°; O5-C6-C7-C8 171°	4.99

## NCCC(=O)[C@@H](O)c1ccc(N)cc1

conformer	shape	energy above the lowest (kcal/mol)
1	H15-N1-C2-C3 167°; N1-C2-C3-C4 64°; C2-C3-C4-O5 13°; C3-C4-C6-O7 -178°; C4-C6-O7-H22 -5°; hydrogen bond O7-H···O5 1.96 Å	0.00
2	H15-N1-C2-C3 -57°; N1-C2-C3-C4 -66°; C2-C3-C4-O5 -5°; C3-C4-C6-O7 175°; C4-C6-O7-H22 0°; hydrogen bond O7-H···O5 1.96 Å	0.74
3	H15-N1-C2-C3 -62°; N1-C2-C3-C4 64°; C2-C3-C4-O5 11°; C3-C4-C6-O7 -179°; C4-C6-O7-H22 -4°; hydrogen bond O7-H···O5 1.96 Å	0.88
4	H15-N1-C2-C3 75°; N1-C2-C3-C4 63°; C2-C3-C4-O5 64°; C3-C4-C6-O7 177°; C4-C6-O7-H22 -3°; hydrogen bond O7-H···O5 1.97 Å	1.23
5	H15-N1-C2-C3 68°; N1-C2-C3-C4 177°; C2-C3-C4-O5 11°; C3-C4-C6-O7 -178°; C4-C6-O7-H22 -5°; hydrogen bond O7-H···O5 1.96 Å	1.53

## COOc1cccc(CCc2ccccc2)c1

conformer	shape	energy above the lowest (kcal/mol)
1	C1-O2-O3-C4 96°; O2-O3-C4-C5 -179°; C7-C8-C9-C10 80°; C8-C9-C10-C11 61°; C9-C10-C11-C12 -97°	0.00
2	C1-O2-O3-C4 94°; O2-O3-C4-C5 -177°; C7-C8-C9-C10 82°; C8-C9-C10-C11 62°; C9-C10-C11-C12 75°	0.03
3	C1-O2-O3-C4 -95°; O2-O3-C4-C5 -16°; C7-C8-C9-C10 77°; C8-C9-C10-C11 60°; C9-C10-C11-C12 -93°	1.09
4	C1-O2-O3-C4 -99°; O2-O3-C4-C5 175°; C7-C8-C9-C10 97°; C8-C9-C10-C11 -62°; C9-C10-C11-C12 93°	1.28
5	C1-O2-O3-C4 -131°; O2-O3-C4-C5 -9°; C7-C8-C9-C10 78°; C8-C9-C10-C11 62°; C9-C10-C11-C12 85°	1.54

## Nc1ccc(N)c(Cc2ncns2)c1CCl

conformer	shape	energy above the lowest (kcal/mol)
1	H17-N1-C2-C3 -11°; C4-C5-N6-H21 -133°; C5-C7-C8-C9 -83°; C7-C8-C9-N10 69°; C7-C14-C15-Cl16 99°; hydrogen bond N6-H···N10 2.17 Å	0.00
2	H17-N1-C2-C3 -135°; C4-C5-N6-H21 10°; C5-C7-C8-C9 80°; C7-C8-C9-N10 -82°; C7-C14-C15-Cl16 102°; hydrogen bond N6-H···N10 2.12 Å	0.56
3	H17-N1-C2-C3 139°; C4-C5-N6-H21 4°; C5-C7-C8-C9 88°; C7-C8-C9-N10 67°; C7-C14-C15-Cl16 -101°	1.79
4	H17-N1-C2-C3 139°; C4-C5-N6-H21 -129°; C5-C7-C8-C9 87°; C7-C8-C9-N10 106°; C7-C14-C15-Cl16 -101°	1.88

## O=C(O)[C@@H]1CCC[C@@H](Sc2nnns2)C1

conformer	shape	energy above the lowest (kcal/mol)
1	O1-C2-O3-H16 4°; O1-C2-C4-C5 9°; C7-C8-S9-C10 -163°; C8-S9-C10-N11 5°; C2 on C4 axial; S9 on C8 equatorial	0.00
2	O1-C2-O3-H16 0°; O1-C2-C4-C5 128°; C7-C8-S9-C10 -75°; C8-S9-C10-N11 -2°; C2 on C4 axial; S9 on C8 equatorial	0.04
3	O1-C2-O3-H16 0°; O1-C2-C4-C5 118°; C7-C8-S9-C10 64°; C8-S9-C10-N11 1°; C2 on C4 axial; S9 on C8 equatorial	0.31
4	O1-C2-O3-H16 -1°; O1-C2-C4-C5 -13°; C7-C8-S9-C10 -74°; C8-S9-C10-N11 -6°; C2 on C4 axial; S9 on C8 equatorial	0.42